# Isomers, computed (gas phase, 298.15 K)

## C6H10N2O5 (±0.6 kcal/mol)

isomer: ΔH relative to the lowest isomer listed (kcal/mol)
- CC(=O)OCNC(=O)[C@@H](N)C(=O)O: 0.0
- CC(=O)OCNC(=O)OCC(N)=O: 1.0
- CC(=O)NCOC(=O)OCC(N)=O: 4.3
- COC(=O)COC(=O)NCC(N)=O: 7.2
- CC(=O)NCC(=O)C[C@@H](O)[N+](=O)[O-]: 83.6

## C15H13F2N3O3 (±0.3 kcal/mol)

- O/N=C/[C@@H]1c2ccc(OCc3cc(F)cc(O)n3)cc2N[C@@H]1F: 0.0
- O/N=C/[C@@H]1c2ccc(OCc3cc(F)cc(O)n3)cc2N[C@H]1F: 0.3
- O/N=C\[C@@H]1c2ccc(OCc3cc(F)cc(O)n3)cc2N[C@H]1F: 0.5
- O/N=C\[C@@H]1c2ccc(OCc3cc(F)cc(O)n3)cc2N[C@@H]1F: 0.6

## C9H19BrN4OS2Si (±0.3 kcal/mol)

- C[Si](C)(C)NC(=O)N1[C@@H](Br)S[C@@]2(N)CNCS[C@@H]12: 0.0
- C[Si](C)(C)NC(=O)N1[C@H](Br)S[C@@]2(N)CNCS[C@@H]12: 0.2
- C[Si](C)(C)NC(=O)N1[C@@H](Br)S[C@]2(N)CNCS[C@@H]12: 1.8
- C[Si](C)(C)NC(=O)N1[C@H](Br)S[C@]2(N)CNCS[C@@H]12: 3.7

## C8H16O (±0.19 kcal/mol)

- CC[C@@H]1CCCC[C@H]1O: 0.0
- CC[C@@H]1CCCC[C@@H]1O: 0.4